## Enthalpies of isomers (computed, isolated molecules, 298.15 K)

### C14H15N (±0.03 eV)

isomer	relative enthalpy (eV)
Nc1cccc(CCc2ccccc2)c1	0.000
CNc1cccc(Cc2ccccc2)c1	0.352

### C11H12O3S (±0.011 eV)

isomer	relative enthalpy (eV)
CS(=O)(=O)c1cccc(/C=C/CC=O)c1	0.000
CS(=O)(=O)c1cccc(/C=C\CC=O)c1	0.039

### C14H25N3O4S (±0.014 eV)

isomer	relative enthalpy (eV)
CCO[C@]1(S(=O)(=O)c2cn[nH]c2)CC[C@H](OC)[C@@H](N(C)C)C1	0.000
CCO[C@]1(S(=O)(=O)c2cn[nH]c2)CC[C@@H](OC)[C@@H](N(C)C)C1	0.028
CCO[C@]1(S(=O)(=O)c2cn[nH]c2)CC[C@H](OC)[C@H](N(C)C)C1	0.149
CCO[C@]1(S(=O)(=O)c2cn[nH]c2)CC[C@@H](OC)[C@H](N(C)C)C1	0.177